# Vibrations, calculated (isolated molecules, harmonic)

## CCN(C)/C=C/SC, C6H13NS

Vibrational wavenumbers, cm⁻¹: 48, 66, 111, 130, 152, 186, 234, 242, 290, 304, 345, 451, 475, 522, 726, 774, 798, 820, 898, 964, 969, 974, 993, 1086, 1114, 1133, 1151, 1225, 1289, 1310, 1348, 1351, 1389, 1413, 1421, 1458, 1473, 1489, 1492, 1494, 1499, 1514, 1525, 1660, 2989, 3039, 3041, 3045, 3081, 3090, 3120, 3123, 3129, 3133, 3140, 3164, 3176
Zero-point energy: 115.2 kcal/mol
Entropy at 298.15 K (vibrations below 60 cm^-1 counted as 60): 426.1 J/(mol K)
Rotational constants (GHz): 3.337, 0.722, 0.681

## CCN(C)/C=C\SC, C6H13NS

Vibrational wavenumbers, cm⁻¹: 33, 56, 124, 145, 172, 189, 201, 213, 247, 300, 408, 449, 506, 695, 710, 720, 743, 793, 842, 935, 971, 980, 1001, 1089, 1101, 1118, 1151, 1239, 1253, 1343, 1355, 1384, 1406, 1413, 1420, 1465, 1473, 1489, 1489, 1496, 1502, 1509, 1528, 1670, 2995, 3040, 3040, 3050, 3083, 3107, 3121, 3128, 3129, 3130, 3144, 3150, 3170
Zero-point energy: 115.2 kcal/mol
Entropy at 298.15 K (vibrations below 60 cm^-1 counted as 60): 423.8 J/(mol K)
Rotational constants (GHz): 3.010, 0.992, 0.849

## CCN(C)/C=C\[N+](=O)[O-], C5H10N2O2

Vibrational wavenumbers, cm⁻¹: 43, 61, 77, 160, 219, 234, 265, 309, 373, 398, 447, 510, 657, 704, 759, 778, 802, 868, 948, 964, 998, 1097, 1113, 1136, 1151, 1233, 1284, 1315, 1362, 1394, 1416, 1428, 1464, 1480, 1490, 1497, 1498, 1507, 1515, 1555, 1696, 3042, 3046, 3046, 3093, 3124, 3127, 3132, 3140, 3147, 3268
Zero-point energy: 99.2 kcal/mol
Entropy at 298.15 K (vibrations below 60 cm^-1 counted as 60): 408.6 J/(mol K)
Rotational constants (GHz): 3.707, 0.886, 0.833

## CCN(C)/C=C/c1ccc(Cl)cc1, C11H14ClN

Vibrational wavenumbers, cm⁻¹: 35, 43, 75, 87, 140, 168, 206, 234, 260, 269, 300, 332, 364, 416, 424, 459, 496, 523, 532, 644, 698, 722, 795, 806, 825, 834, 849, 891, 958, 961, 972, 976, 1031, 1086, 1114, 1119, 1122, 1134, 1151, 1198, 1225, 1250, 1292, 1303, 1326, 1337, 1384, 1389, 1413, 1422, 1436, 1461, 1491, 1494, 1499, 1514, 1524, 1534, 1609, 1642, 1691, 2984, 3040, 3044, 3080, 3087, 3121, 3122, 3129, 3156, 3177, 3180, 3186, 3208, 3210
Zero-point energy: 141.8 kcal/mol
Entropy at 298.15 K (vibrations below 60 cm^-1 counted as 60): 479.7 J/(mol K)
Rotational constants (GHz): 2.262, 0.230, 0.222

## CCN(C)/C=C\c1ccc(Cl)cc1, C11H14ClN

Vibrational wavenumbers, cm⁻¹: 34, 42, 49, 76, 118, 172, 220, 224, 250, 286, 310, 328, 395, 405, 423, 439, 492, 549, 633, 640, 707, 724, 746, 791, 802, 836, 844, 899, 948, 963, 969, 984, 1033, 1089, 1101, 1118, 1118, 1123, 1153, 1194, 1211, 1238, 1292, 1301, 1315, 1329, 1393, 1412, 1426, 1442, 1455, 1473, 1490, 1492, 1501, 1513, 1524, 1535, 1605, 1641, 1685, 3004, 3030, 3037, 3071, 3078, 3116, 3121, 3134, 3136, 3172, 3182, 3182, 3208, 3210
Zero-point energy: 141.8 kcal/mol
Entropy at 298.15 K (vibrations below 60 cm^-1 counted as 60): 481.8 J/(mol K)
Rotational constants (GHz): 1.635, 0.307, 0.279

## CCN(C)/C=C\c1ccncc1, C10H14N2

Vibrational wavenumbers, cm⁻¹: 35, 47, 54, 105, 128, 222, 237, 252, 268, 304, 391, 401, 427, 471, 534, 565, 674, 719, 724, 761, 788, 802, 831, 889, 904, 950, 969, 982, 1002, 1007, 1087, 1094, 1103, 1104, 1124, 1153, 1216, 1226, 1243, 1279, 1294, 1315, 1357, 1394, 1413, 1441, 1443, 1457, 1476, 1490, 1492, 1500, 1514, 1525, 1536, 1588, 1642, 1683, 3012, 3030, 3038, 3075, 3081, 3118, 3122, 3130, 3137, 3164, 3167, 3177, 3190, 3192
Zero-point energy: 140.5 kcal/mol
Entropy at 298.15 K (vibrations below 60 cm^-1 counted as 60): 452.6 J/(mol K)
Rotational constants (GHz): 2.112, 0.508, 0.457